Calculated reaction enthalpies from bond strengths (isolated molecules, 298.15 K, bond dissociation enthalpies in kJ/mol, ±2 kJ/mol)

COC(=O)CCc1cccc(Cl)c1 + OO → OCCc1cccc(Cl)c1 + COC(=O)O
Broken: C-C in COC(=O)CCc1cccc(Cl)c1 396.2, O-O in OO 209.5
Formed: C-O in OCCc1cccc(Cl)c1 399.6, C-O in COC(=O)O 468.3
ΔH = 605.7 - 867.9 = -262.2 kJ/mol

COC(=O)CCc1cccc(O)c1 + Cl → COC(=O)CCCl + Oc1ccccc1
Broken: C-C in COC(=O)CCc1cccc(O)c1 433.8, Cl-H in Cl 431.1
Formed: C-Cl in COC(=O)CCCl 352.6, C-H in Oc1ccccc1 471.2
ΔH = 864.9 - 823.8 = 41.1 kJ/mol